## Calculated vibrations (gas phase, harmonic)

### c1[nH]nnc1CO[C@@]12CCCC[C@@H]1CC[C@H]1O[C@@H]12, C13H19N3O2

Frequencies (harmonic, cm-1): 20, 29, 66, 67, 117, 136, 152, 184, 221, 226, 264, 282, 332, 355, 374, 413, 428, 460, 483, 530, 559, 575, 607, 659, 666, 715, 722, 752, 775, 778, 804, 808, 855, 882, 895, 908, 954, 974, 983, 985, 995, 1035, 1038, 1042, 1055, 1060, 1062, 1098, 1110, 1115, 1121, 1128, 1141, 1172, 1176, 1214, 1215, 1232, 1255, 1262, 1264, 1268, 1289, 1290, 1308, 1321, 1336, 1339, 1342, 1352, 1372, 1376, 1386, 1392, 1402, 1427, 1481, 1488, 1491, 1495, 1502, 1505, 1509, 1518, 1521, 1617, 3006, 3032, 3038, 3042, 3045, 3049, 3057, 3062, 3067, 3072, 3083, 3088, 3098, 3105, 3107, 3121, 3157, 3305, 3672
Zero-point energy: 833.3 kJ/mol
Entropy at 298.15 K (vibrations below 60 cm^-1 counted as 60): 522.9 J/(mol K)
Rotational constants (GHz): 0.713, 0.255, 0.231

### c1[nH]nnc1CO[C@@]12CCCC[C@@H]1CC[C@H]1O[C@H]12, C13H19N3O2

Frequencies (harmonic, cm-1): 13, 31, 54, 105, 123, 147, 172, 184, 217, 263, 280, 294, 347, 358, 373, 405, 436, 455, 489, 517, 571, 580, 615, 661, 693, 711, 721, 772, 788, 801, 814, 840, 869, 885, 908, 927, 942, 973, 984, 998, 1004, 1026, 1038, 1044, 1059, 1060, 1076, 1084, 1105, 1122, 1131, 1142, 1155, 1166, 1198, 1199, 1232, 1251, 1261, 1263, 1272, 1287, 1292, 1301, 1319, 1332, 1339, 1362, 1371, 1378, 1385, 1389, 1399, 1407, 1412, 1429, 1472, 1481, 1486, 1487, 1495, 1501, 1507, 1512, 1517, 1616, 3027, 3030, 3038, 3039, 3041, 3042, 3048, 3053, 3072, 3078, 3079, 3081, 3084, 3092, 3099, 3118, 3137, 3303, 3675
Zero-point energy: 836.3 kJ/mol
Entropy at 298.15 K (vibrations below 60 cm^-1 counted as 60): 514.4 J/(mol K)
Rotational constants (GHz): 0.731, 0.285, 0.237

### CC(=O)[C@@H](C)O[C@@]1(B(O)O)CC[C@]2(C(N)=O)C[C@@H]21, C11H18BNO5

Frequencies (harmonic, cm-1): 36, 45, 46, 52, 67, 94, 102, 120, 128, 168, 197, 223, 237, 261, 288, 298, 321, 336, 355, 377, 381, 419, 427, 466, 487, 538, 550, 562, 574, 588, 632, 643, 675, 690, 712, 764, 766, 781, 818, 882, 907, 929, 962, 968, 976, 982, 1004, 1024, 1033, 1044, 1064, 1076, 1084, 1096, 1101, 1118, 1148, 1154, 1164, 1196, 1219, 1223, 1250, 1290, 1330, 1336, 1346, 1361, 1386, 1395, 1407, 1415, 1431, 1453, 1476, 1480, 1486, 1498, 1498, 1508, 1518, 1626, 1751, 1783, 3035, 3040, 3045, 3049, 3069, 3084, 3118, 3132, 3140, 3143, 3151, 3154, 3182, 3248, 3592, 3726, 3790, 3856
Zero-point energy: 778.5 kJ/mol
Entropy at 298.15 K (vibrations below 60 cm^-1 counted as 60): 585.8 J/(mol K)
Rotational constants (GHz): 0.473, 0.418, 0.284